Tautomers (calculated, gas phase, 298.15 K, ±0.4 kcal/mol)

tautomer A: tautomer B | ΔH (A to B) (kcal/mol) | ΔG (A to B) (kcal/mol) | B at equilibrium (%)
NC(O)=C(N)CBr: NC(=O)C(N)CBr | -18.2 | -18.0 | >99
N=C(CBr)C(N)O: NC(=O)C(N)CBr | -20.6 | -20.4 | >99
N=C(O)C(N)CBr: NC(=O)C(N)CBr | -12.4 | -12.7 | >99
NC(=CBr)C(N)O: NC(=O)C(N)CBr | -24.1 | -24.1 | >99
N=C(CC(=O)O)C(O)O: NC(CC(=O)O)C(=O)O | -20.1 | -20.3 | >99
NC(C=C(O)O)=C(O)O: NC(CC(=O)O)C(=O)O | -40.8 | -40.6 | >99
N=C(C=C(O)O)C(O)O: NC(CC(=O)O)C(=O)O | -28.4 | -28.8 | >99
NC(=CC(=O)O)C(O)O: NC(CC(=O)O)C(=O)O | -13.7 | -13.9 | >99
NC(C=CO)C=C(O)O: NC(CC=O)CC(=O)O | -28.8 | -28.7 | >99
NC(C=C(O)O)CC=O: NC(CC=O)CC(=O)O | -22.3 | -21.9 | >99
NC(C=CO)CC(=O)O: NC(CC=O)CC(=O)O | -7.7 | -7.2 | >99